Computed bonds broken and formed (gas phase, 298.15 K, bond dissociation enthalpies in kcal/mol, ±0.6 kcal/mol)

O=C(CC1CO1)ON=CBr + [H][H] (hydrogen) -> O=CON=CBr + CC1CO1 (methyloxirane): ΔH -5.0 kcal/mol
  broken: C-C in O=C(CC1CO1)ON=CBr 89.6, H-H in [H][H] (hydrogen) 104.1
  formed: C-H in O=CON=CBr 99.0, C-H in CC1CO1 (methyloxirane) 99.7

O=C(CC1CO1)ON=CC(F)F + ClCl (chlorine) -> FC(F)Cl + O=C(CC1CO1)ON=CCl: ΔH -20.2 kcal/mol
  broken: C-C in O=C(CC1CO1)ON=CC(F)F 97.1, Cl-Cl in ClCl (chlorine) 57.8
  formed: C-Cl in FC(F)Cl 86.2, C-Cl in O=C(CC1CO1)ON=CCl 88.9

O=C(CCCl)ON=Cc1ccco1 + [H][H] (hydrogen) -> CCl (chloromethane) + CC(=O)ON=Cc1ccco1: ΔH -9.0 kcal/mol
  broken: C-C in O=C(CCCl)ON=Cc1ccco1 84.7, H-H in [H][H] (hydrogen) 104.1
  formed: C-H in CCl (chloromethane) 99.1, C-H in CC(=O)ON=Cc1ccco1 98.7